## Computed deprotonation enthalpies of NC(=O)CNCC1CC1 (isolated molecules, 298.15 K, machine-learned potential, ±0.5 kcal/mol)

ion formed: atom, deprotonation enthalpy (kcal/mol)
[NH-]C(=O)CNCC1CC1: N, 357.1
NC(=O)[CH-]NCC1CC1: C, 374.1
NC(=O)C[N-]CC1CC1: N, 374.5